**Enthalpies of isomers of C7H14O4S (calculated, isolated molecules, 298.15 K, from a machine-learned potential, ±0.2 kcal/mol)**

isomer: relative enthalpy (kcal/mol)
- CO[C@@H]1CCC[C@H](S(C)(=O)=O)O1: 1.7
- CO[C@@H]1CCC[C@@H](S(C)(=O)=O)O1: 0.0